Conformers, computed (gas phase, atoms numbered as in the SMILES, hydrogens last, machine-learned potential, ±0.4 kJ/mol)

C/N=N/CSC:

{"conformer": "1", "shape": "N2-N3-C4-S5 108°; N3-C4-S5-C6 -72°", "delta_e_kj_per_mol": 0.0}
{"conformer": "2", "shape": "N2-N3-C4-S5 -117°; N3-C4-S5-C6 -71°", "delta_e_kj_per_mol": 2.5}
{"conformer": "3", "shape": "N2-N3-C4-S5 117°; N3-C4-S5-C6 179°", "delta_e_kj_per_mol": 13.3}

C/N=N/Cc1ccc(C#N)cc1:

{"conformer": "1", "shape": "N2-N3-C4-C5 111°; N3-C4-C5-C6 94°", "delta_e_kj_per_mol": 0.0}
{"conformer": "2", "shape": "N2-N3-C4-C5 -116°; N3-C4-C5-C6 -74°", "delta_e_kj_per_mol": 0.0}
{"conformer": "3", "shape": "N2-N3-C4-C5 -113°; N3-C4-C5-C6 -82°", "delta_e_kj_per_mol": 0.0}

C/N=N/Cc1ccc([N+](=O)[O-])cc1:

{"conformer": "1", "shape": "N2-N3-C4-C5 -123°; N3-C4-C5-C6 120°; C7-C8-N9-O10 -1°", "delta_e_kj_per_mol": 0.0}
{"conformer": "2", "shape": "N2-N3-C4-C5 -110°; N3-C4-C5-C6 84°; C7-C8-N9-O10 -178°", "delta_e_kj_per_mol": 0.0}